Computed tautomeric equilibria (gas phase, 298.15 K, from a machine-learned potential, ±0.6 kcal/mol):

tautomer A,tautomer B,ΔH (A to B) (kcal/mol),ΔG (A to B) (kcal/mol)
[O-][N+](O)=C1C=Nc2ccccc21,O=[N+]([O-])c1c[nH]c2ccccc12,-16.3,-16.1
O=[N+]([O-])C1C=Nc2ccccc21,O=[N+]([O-])c1c[nH]c2ccccc12,-15.3,-14.9
C1=CC(=C2C=Nc3ccccc32)C=CN1,c1ccc2c(-c3ccncc3)c[nH]c2c1,-19.7,-19.5
CC(O)=Nc1cccc2ccccc12,CC(=O)Nc1cccc2ccccc12,-8.0,-8.6
C=C(O)Nc1cccc2ccccc12,CC(=O)Nc1cccc2ccccc12,-23.4,-24.3